Heats of reaction, computed (gas phase, 298.15 K, ±0.02 eV)

reaction	type	ΔH (eV)	ΔG (eV)
N=CCc1ccc([N+](=O)[O-])s1 + O = N=CCc1cccs1 + O[N+](=O)[O-]	reverse of the nitration of the aromatic ring with nitric acid	1.149	1.100
C=N + CCc1cccs1 = N=CCc1cccs1 + C	reverse of the exchange of groups with methane	-0.346	-0.266
CC=N + Cc1cccs1 = N=CCc1cccs1 + C	reverse of the exchange of groups with methane	-0.106	0.001
NCCc1cccs1 = N=CCc1cccs1 + [H][H]	reverse of the hydrogenation of the C=N bond	1.027	0.648
N=CC(Cl)c1cccs1 + Cl = N=CCc1cccs1 + ClCl	reverse of the chlorination of a saturated carbon	1.188	1.166
N=CCc1sccc1[N+](=O)[O-] + O = N=CCc1cccs1 + O[N+](=O)[O-]	reverse of the nitration of the aromatic ring with nitric acid	1.267	1.201
N=CCc1sccc1Cl + Cl = N=CCc1cccs1 + ClCl	reverse of the chlorination of the aromatic ring	1.235	1.222
N=CCc1ccc(Cl)s1 + Cl = N=CCc1cccs1 + ClCl	reverse of the chlorination of the aromatic ring	1.097	1.092
NCCc1ccncc1 = N=CCc1ccncc1 + [H][H]	reverse of the hydrogenation of the C=N bond	1.020	0.629
N=CCc1ccncc1Cl + Cl = N=CCc1ccncc1 + ClCl	reverse of the chlorination of the aromatic ring	1.260	1.228
CC=N + Cc1ccncc1 = N=CCc1ccncc1 + C	reverse of the exchange of groups with methane	-0.093	0.011
N=CCc1ccnc(Cl)c1 + Cl = N=CCc1ccncc1 + ClCl	reverse of the chlorination of the aromatic ring	1.339	1.312
N=CCc1ccnc([N+](=O)[O-])c1 + O = N=CCc1ccncc1 + O[N+](=O)[O-]	reverse of the nitration of the aromatic ring with nitric acid	1.247	1.185
N=CCc1ccncc1[N+](=O)[O-] + O = N=CCc1ccncc1 + O[N+](=O)[O-]	reverse of the nitration of the aromatic ring with nitric acid	1.189	1.095
C=N + CCc1ccncc1 = N=CCc1ccncc1 + C	reverse of the exchange of groups with methane	-0.337	-0.269
N=CC(Cl)c1ccncc1 + Cl = N=CCc1ccncc1 + ClCl	reverse of the chlorination of a saturated carbon	1.183	1.146
C#CC(C)=NO + CC(F)F = C#CC(CC(F)F)=NO + C	reverse of the exchange of groups with methane	0.010	0.100
C=CC(CC(F)F)=NO = C#CC(CC(F)F)=NO + [H][H]	reverse of the hydrogenation of the C#C bond to C=C	1.966	1.561
C#CC(CC)=NO + FCF = C#CC(CC(F)F)=NO + C	reverse of the exchange of groups with methane	-0.318	-0.240
C#CC(=NO)C(Cl)C(F)F + Cl = C#CC(CC(F)F)=NO + ClCl	reverse of the chlorination of a saturated carbon	1.082	1.049
C#CC(CC(F)F)NO = C#CC(CC(F)F)=NO + [H][H]	reverse of the hydrogenation of the C=N bond	0.562	0.186
C#CC(CC(F)(F)Cl)=NO + Cl = C#CC(CC(F)F)=NO + ClCl	reverse of the chlorination of a saturated carbon	1.254	1.204
C#CC(CCCCl)=NO = C#CC(CC=C)=NO + Cl	reverse of the addition of hydrogen chloride to the C=C bond	0.683	0.197
C#CC(CC(C)Br)=NO = C#CC(CC=C)=NO + Br	reverse of the addition of hydrogen bromide to the C=C bond	0.863	0.384
C#CC(CC(Br)CBr)=NO = C#CC(CC=C)=NO + BrBr	reverse of the addition of bromine to the C=C bond	1.246	0.720
C#CC(CCC)=NO = C#CC(CC=C)=NO + [H][H]	reverse of the hydrogenation of the C=C bond	1.352	0.966
C#CC=NO + C=CCC = C#CC(CC=C)=NO + C	reverse of the exchange of groups with methane	-0.305	-0.227
C#CC(CCCBr)=NO = C#CC(CC=C)=NO + Br	reverse of the addition of hydrogen bromide to the C=C bond	0.778	0.284
C#CC(CC(C)Cl)=NO = C#CC(CC=C)=NO + Cl	reverse of the addition of hydrogen chloride to the C=C bond	0.785	0.308
C#CC(CCCO)=NO = C#CC(CC=C)=NO + O	reverse of the addition of water to the C=C bond	0.406	-0.085
C#CC=NO + CCF = C#CC(CF)=NO + C	reverse of the exchange of groups with methane	-0.135	-0.059
C#CC(CF)NO = C#CC(CF)=NO + [H][H]	reverse of the hydrogenation of the C=N bond	0.642	0.259
C=CC(CF)=NO = C#CC(CF)=NO + [H][H]	reverse of the hydrogenation of the C#C bond to C=C	1.932	1.529
C#CC(=NO)C(F)Cl + Cl = C#CC(CF)=NO + ClCl	reverse of the chlorination of a saturated carbon	1.257	1.227
C#C + CC(CF)=NO = C#CC(CF)=NO + C	reverse of the exchange of groups with methane	-0.120	-0.104
C#CC=NO + CCN(C)C = C#CC(CN(C)C)=NO + C	reverse of the exchange of groups with methane	-0.298	-0.212
C#CC(CN(C)C)NO = C#CC(CN(C)C)=NO + [H][H]	reverse of the hydrogenation of the C=N bond	0.575	0.199
C#C + CC(CN(C)C)=NO = C#CC(CN(C)C)=NO + C	reverse of the exchange of groups with methane	-0.134	-0.120
C#CC(CN(C)CCl)=NO + Cl = C#CC(CN(C)C)=NO + ClCl	reverse of the chlorination of a saturated carbon	1.474	1.444
C=CC(CN(C)C)=NO = C#CC(CN(C)C)=NO + [H][H]	reverse of the hydrogenation of the C#C bond to C=C	1.916	1.516
C#CC(=NO)C(Cl)N(C)C + Cl = C#CC(CN(C)C)=NO + ClCl	reverse of the chlorination of a saturated carbon	1.369	1.338
C#C + CCCC(C)=NO = C#CCCC(C)=NO + C	reverse of the exchange of groups with methane	-0.309	-0.313
C#CCCC(C)NO = C#CCCC(C)=NO + [H][H]	reverse of the hydrogenation of the C=N bond	0.522	0.108
C#CCC(Cl)C(C)=NO + Cl = C#CCCC(C)=NO + ClCl	reverse of the chlorination of a saturated carbon	1.249	1.222
C#CCCC(CCl)=NO + Cl = C#CCCC(C)=NO + ClCl	reverse of the chlorination of a saturated carbon	1.154	1.098
C=CCCC(C)=NO = C#CCCC(C)=NO + [H][H]	reverse of the hydrogenation of the C#C bond to C=C	1.726	1.341
CC(=NO)C(C)C = C=C(C)C(C)=NO + [H][H]	reverse of the hydrogenation of the C=C bond	1.145	0.774
C=C(C)C(CCl)=NO + Cl = C=C(C)C(C)=NO + ClCl	reverse of the chlorination of a saturated carbon	0.961	0.930
CC(=NO)C(C)CBr = C=C(C)C(C)=NO + Br	reverse of the addition of hydrogen bromide to the C=C bond	0.541	0.094
C=C(C)C(C)NO = C=C(C)C(C)=NO + [H][H]	reverse of the hydrogenation of the C=N bond	0.396	0.024
CC(=NO)C(C)(C)Cl = C=C(C)C(C)=NO + Cl	reverse of the addition of hydrogen chloride to the C=C bond	0.600	0.117
CC(=NO)C(C)(C)O = C=C(C)C(C)=NO + O	reverse of the addition of water to the C=C bond	0.480	-0.009
CC(=NO)C1(C)CC=CCC1 = C=C(C)C(C)=NO + C=CC=C	reverse of the Diels-Alder reaction with 1,3-butadiene	1.541	0.876
CC(=NO)C(C)CO = C=C(C)C(C)=NO + O	reverse of the addition of water to the C=C bond	0.281	-0.217
CC1(C(CC#N)=NO)CC=CCC1 = C=C(C)C(CC#N)=NO + C=CC=C	reverse of the Diels-Alder reaction with 1,3-butadiene	1.561	0.893
C=C(C)C(CC(N)=O)=NO = C=C(C)C(CC#N)=NO + O	reverse of the addition of water to the C≡N bond	0.925	0.415
CC(CBr)C(CC#N)=NO = C=C(C)C(CC#N)=NO + Br	reverse of the addition of hydrogen bromide to the C=C bond	0.583	0.102
C=C(C)C(=NO)C(Cl)C#N + Cl = C=C(C)C(CC#N)=NO + ClCl	reverse of the chlorination of a saturated carbon	0.888	0.854
CC(CCl)C(CC#N)=NO = C=C(C)C(CC#N)=NO + Cl	reverse of the addition of hydrogen chloride to the C=C bond	0.489	0.013
C=CC + CC(CC#N)=NO = C=C(C)C(CC#N)=NO + C	reverse of the exchange of groups with methane	-0.252	-0.143
C=C(C)C(CC#N)NO = C=C(C)C(CC#N)=NO + [H][H]	reverse of the hydrogenation of the C=N bond	0.524	0.158
C=C(C)C + N#CCC=NO = C=C(C)C(CC#N)=NO + C	reverse of the exchange of groups with methane	-0.344	-0.245
CC(C)(O)CC=NO = C=C(C)CC=NO + O	reverse of the addition of water to the C=C bond	0.572	0.029
CC(C)CC=NO = C=C(C)CC=NO + [H][H]	reverse of the hydrogenation of the C=C bond	1.242	0.856
C=C(C)C(Cl)C=NO + Cl = C=C(C)CC=NO + ClCl	reverse of the chlorination of a saturated carbon	1.202	1.172
C=CCC=NO + CC = C=C(C)CC=NO + C	reverse of the exchange of groups with methane	-0.283	-0.249
C=C(CCl)CC=NO + Cl = C=C(C)CC=NO + ClCl	reverse of the chlorination of a saturated carbon	1.178	1.147
CC(C)(Cl)CC=NO = C=C(C)CC=NO + Cl	reverse of the addition of hydrogen chloride to the C=C bond	0.770	0.278
CC1(CC=NO)CC=CCC1 = C=C(C)CC=NO + C=CC=C	reverse of the Diels-Alder reaction with 1,3-butadiene	1.662	0.987
CC(C)(Br)CC=NO = C=C(C)CC=NO + Br	reverse of the addition of hydrogen bromide to the C=C bond	0.836	0.340
CC(CCCl)=NO = C=CC(C)=NO + Cl	reverse of the addition of hydrogen chloride to the C=C bond	0.536	0.058
CC(=NO)C(C)Cl = C=CC(C)=NO + Cl	reverse of the addition of hydrogen chloride to the C=C bond	0.611	0.148
CC(CCBr)=NO = C=CC(C)=NO + Br	reverse of the addition of hydrogen bromide to the C=C bond	0.633	0.186
CC(=NO)C(Br)CBr = C=CC(C)=NO + BrBr	reverse of the addition of bromine to the C=C bond	1.127	0.650
C=CC + CC=NO = C=CC(C)=NO + C	reverse of the exchange of groups with methane	-0.388	-0.310
CC(=NO)C(C)O = C=CC(C)=NO + O	reverse of the addition of water to the C=C bond	0.416	-0.066
CC(CCO)=NO = C=CC(C)=NO + O	reverse of the addition of water to the C=C bond	0.358	-0.136
C=C + CC(C)=NO = C=CC(C)=NO + C	reverse of the exchange of groups with methane	-0.289	-0.245
C=CC(Cl)C(=NO)C1CO1 + Cl = C=CCC(=NO)C1CO1 + ClCl	reverse of the chlorination of a saturated carbon	1.164	1.127
CCCC(=NO)C1CO1 = C=CCC(=NO)C1CO1 + [H][H]	reverse of the hydrogenation of the C=C bond	1.337	0.929
ON=C(CCCCl)C1CO1 = C=CCC(=NO)C1CO1 + Cl	reverse of the addition of hydrogen chloride to the C=C bond	0.674	0.203
CC(O)CC(=NO)C1CO1 = C=CCC(=NO)C1CO1 + O	reverse of the addition of water to the C=C bond	0.593	0.065
C=CCC(=NO)C1(Cl)CO1 + Cl = C=CCC(=NO)C1CO1 + ClCl	reverse of the chlorination of a saturated carbon	1.276	1.241
C=CCC(=NO)C(O)CO = C=CCC(=NO)C1CO1 + O	reverse of the opening of the epoxide with water	1.029	0.553
ON=C(CCCBr)C1CO1 = C=CCC(=NO)C1CO1 + Br	reverse of the addition of hydrogen bromide to the C=C bond	0.722	0.232
OCCCC(=NO)C1CO1 = C=CCC(=NO)C1CO1 + O	reverse of the addition of water to the C=C bond	0.470	-0.064